Enthalpies of homolysis, computed (isolated molecules, 298.15 K, ±2 kJ/mol)

CC=C=Cc1ccccc1:

bond: radicals formed, enthalpy of homolysis (kJ/mol)
C-H: CC=C=Cc1cc[c]cc1 + [H], 473
C-H: CC=C=Cc1[c]cccc1 + [H], 472
C-H: CC=C=Cc1c[c]ccc1 + [H], 470
C-C: [CH]=C=CC + [c]1ccccc1, 398
C-H: [CH2]C=C=Cc1ccccc1 + [H], 373
C-H: CC=C=[C]c1ccccc1 + [H], 360
C-H: C[C]=C=Cc1ccccc1 + [H], 339
C-C: [CH3] + [CH]=C=Cc1ccccc1, 309

CCC=C=CCCC#N:

C-C: [CH2]CC=C=CCC + [C]#N, 509
C-H: [CH2]CC=C=CCCC#N + [H], 423
C-H: CCC=C=CC[CH]C#N + [H], 390
C-H: CCC=C=[C]CCC#N + [H], 373
C-H: CCC=C=C[CH]CC#N + [H], 368
C-H: CC[C]=C=CCCC#N + [H], 366
C-H: C[CH]C=C=CCCC#N + [H], 359
C-C: [CH]=C=CCC + [CH2]CC#N, 338
C-C: [CH2]C + [CH]=C=CCCC#N, 331
C-C: [CH3] + [CH2]C=C=CCCC#N, 322
C-C: [CH2]C=C=CCC + [CH2]C#N, 296

CCC=C=CCF:

C-H: [CH2]CC=C=CCF + [H], 427
C-F: [CH2]C=C=CCC + [F], 414
C-H: CCC=C=[C]CF + [H], 380
C-H: CCC=C=C[CH]F + [H], 369
C-H: CC[C]=C=CCF + [H], 369
C-H: C[CH]C=C=CCF + [H], 361
C-C: [CH]=C=CCC + [CH2]F, 337
C-C: [CH2]C + [CH]=C=CCF, 333
C-C: [CH3] + [CH2]C=C=CCF, 324